Computed geometry and vibrations (gas phase, Å, at the energy minimum)

**BrCC[C@@H](Br)c1ccco1, C7H8Br2O**

Frequencies (harmonic, cm-1): 31, 51, 77, 92, 158, 181, 259, 296, 380, 463, 591, 607, 633, 691, 739, 755, 826, 846, 884, 899, 942, 957, 1009, 1032, 1095, 1107, 1150, 1179, 1188, 1221, 1256, 1288, 1299, 1364, 1378, 1426, 1478, 1484, 1543, 1639, 3055, 3102, 3116, 3142, 3172, 3260, 3271, 3293
Zero-point energy: 85.6 kcal/mol
Entropy at 298.15 K (vibrations below 60 cm^-1 counted as 60): 439.7 J/(mol K)
Rotational constants (GHz): 0.767, 0.414, 0.301

18
BrCC[C@@H](Br)c1ccco1 C7H8Br2O
C -1.85 -0.13 0.24
H -2.35 -2.00 -0.71
H 2.61 -1.22 1.89
H 1.68 1.44 -1.40
H -0.63 -1.59 -0.81
H -0.97 1.55 -0.79
C -1.64 -1.19 -0.82
C 0.56 0.56 0.24
Br -1.25 2.32 1.54
C 2.73 0.07 0.07
H 3.75 0.02 -0.26
C -0.84 1.01 0.14
H -2.86 0.28 0.17
C 2.20 -0.56 1.14
H -1.75 -0.60 1.22
O 0.87 -0.28 1.26
Br -1.90 -0.49 -2.62
C 1.65 0.81 -0.52

**BrCCCCc1ccccc1, C10H13Br**

Frequencies (harmonic, cm-1): 21, 39, 57, 95, 187, 222, 282, 358, 380, 412, 460, 492, 578, 593, 629, 711, 739, 754, 809, 822, 860, 922, 923, 962, 988, 1005, 1006, 1020, 1042, 1051, 1097, 1125, 1142, 1169, 1176, 1200, 1232, 1237, 1283, 1326, 1328, 1353, 1373, 1394, 1403, 1477, 1484, 1488, 1492, 1508, 1534, 1632, 1654, 3026, 3040, 3045, 3080, 3084, 3094, 3108, 3166, 3169, 3170, 3185, 3195, 3207
Zero-point energy: 128.8 kcal/mol
Entropy at 298.15 K (vibrations below 60 cm^-1 counted as 60): 440.0 J/(mol K)
Rotational constants (GHz): 2.221, 0.303, 0.288

24
BrCCCCc1ccccc1 C10H13Br
H 1.94 1.16 -2.62
C 1.00 -0.60 1.25
C -1.05 1.46 -0.83
C -0.29 -0.17 0.95
C -0.58 1.27 0.61
C 0.23 -2.88 1.50
C -1.06 -2.46 1.21
C -1.32 -1.12 0.93
H 2.27 -2.26 1.76
C -0.08 0.94 -1.88
H -2.01 0.95 -0.96
H -1.24 2.52 -1.00
H 0.06 -0.14 -1.75
H 0.32 1.87 0.80
H 1.79 1.41 -0.87
H -2.33 -0.80 0.71
H -1.35 1.65 1.28
Br 1.26 3.48 -2.12
C 1.26 -1.94 1.53
H 0.43 -3.92 1.71
H 1.81 0.12 1.28
C 1.30 1.55 -1.83
H -1.87 -3.17 1.19
H -0.50 1.09 -2.87

**C#C[C@@H](Br)CC, C5H7Br**

Frequencies (harmonic, cm-1): 106, 139, 186, 208, 252, 315, 417, 522, 652, 659, 697, 789, 888, 964, 1060, 1119, 1131, 1208, 1281, 1352, 1373, 1418, 1495, 1506, 1515, 2174, 3043, 3062, 3097, 3109, 3125, 3132, 3463
Zero-point energy: 65.0 kcal/mol
Entropy at 298.15 K (vibrations below 60 cm^-1 counted as 60): 361.3 J/(mol K)
Rotational constants (GHz): 3.271, 1.459, 1.050

13
C#C[C@@H](Br)CC C5H7Br
H -0.21 -2.09 -1.47
C -0.19 -1.50 -0.57
C 0.76 0.91 0.99
H -1.27 0.44 1.10
Br -1.20 2.61 -0.05
H 2.83 1.02 1.92
C 1.86 0.97 1.48
H -0.89 -1.93 0.14
H 0.81 -1.56 -0.14
H -1.55 0.01 -1.32
C -0.55 0.81 0.38
C -0.55 -0.05 -0.88
H 0.14 0.38 -1.60

**C#C[C@@H](Br)CC[C@H]1CO1, C7H9BrO**

Frequencies (harmonic, cm-1): 42, 70, 88, 135, 190, 208, 260, 276, 398, 413, 508, 525, 649, 658, 692, 774, 829, 864, 917, 958, 970, 1042, 1094, 1111, 1135, 1161, 1177, 1195, 1235, 1268, 1292, 1347, 1367, 1386, 1459, 1480, 1493, 1535, 2174, 3044, 3054, 3092, 3106, 3113, 3122, 3137, 3209, 3462
Zero-point energy: 89.7 kcal/mol
Entropy at 298.15 K (vibrations below 60 cm^-1 counted as 60): 421.4 J/(mol K)
Rotational constants (GHz): 2.006, 0.560, 0.502

18
C#C[C@@H](Br)CC[C@H]1CO1 C7H9BrO
H -0.60 -0.42 1.14
H -1.19 -0.07 -1.84
H 1.24 0.05 -1.28
H -0.08 3.25 1.55
C -0.59 1.52 0.28
C 1.73 -2.47 0.64
H -2.15 0.11 0.49
H -1.31 -1.61 -1.00
C -0.03 2.17 1.46
H -1.04 2.16 -0.48
C -1.08 0.10 0.31
C 0.69 -0.89 -1.22
H 2.14 -3.11 1.38
Br 0.94 -1.70 -2.99
H 0.04 1.61 2.38
O 0.82 1.71 0.41
C 1.27 -1.76 -0.22
C -0.80 -0.64 -1.00